Relaxed molecules: calculated positions (Å); atoms in no particular order

27
C9H14O4
O -1.033 -0.644 2.166
C 1.592 1.262 0.618
O 3.486 0.666 -0.638
C -1.327 0.173 -0.127
C -1.770 -1.782 2.095
O -1.072 0.028 -1.296
H 3.713 -0.907 -1.968
C -1.948 -2.577 1.040
H 3.671 0.711 -2.701
H -2.223 -1.988 3.054
H 1.724 -0.414 -0.730
H 1.682 1.160 -1.510
H 0.201 -1.100 0.577
C -0.371 -0.262 0.980
C -3.313 1.247 -0.668
H -2.812 1.967 -1.309
H 5.093 0.194 -1.767
O -2.412 0.779 0.345
C 0.525 0.890 1.326
H -3.665 0.414 -1.269
H -1.516 -2.398 0.068
H 2.167 2.117 0.945
C 2.075 0.620 -0.638
H 0.224 1.447 2.204
C 4.011 0.137 -1.834
H -4.134 1.710 -0.133
H -2.566 -3.452 1.164

Bonds of each atom but hydrogen, with their lengths:
O1: C5 1.358, C14 1.411
C2: C19 1.333, H22 1.081, C23 1.491
O3: C23 1.412, C25 1.409
C4: O6 1.205, C14 1.526, O18 1.329
C5: O1 1.358, C8 1.333, H10 1.080
O6: C4 1.205
C8: C5 1.333, H21 1.079, H27 1.078
C14: O1 1.411, C4 1.526, H13 1.092, C19 1.500
C15: H16 1.086, O18 1.434, H20 1.086, H26 1.084
O18: C4 1.329, C15 1.434
C19: C2 1.333, C14 1.500, H24 1.082
C23: C2 1.491, O3 1.412, H11 1.096, H12 1.098
C25: O3 1.409, H7 1.094, H9 1.094, H17 1.086

Double bonds: C2=C19, C4=O6, C5=C8

SMILES: C=CO[C@H](/C=C\COC)C(=O)OC

Atoms in the order of the SMILES: C8, C5, O1, C14, C19, C2, C23, O3, C25, C4, O6, O18, C15


11
C3H5FO2
H 0.789 0.131 -1.914
C -0.041 0.310 1.154
H 0.479 1.243 1.378
C -0.639 0.341 -0.241
C 0.427 -0.406 -1.042
O 1.535 -0.534 -0.161
H -0.846 1.347 -0.597
H -0.785 0.081 1.912
O 0.883 -0.766 1.121
H 0.030 -1.383 -1.320
F -1.833 -0.361 -0.290

Bonds of each atom but hydrogen, with their lengths:
C2: H3 1.091, C4 1.518, H8 1.087, O9 1.419
C4: C2 1.518, C5 1.528, H7 1.087, F11 1.386
C5: H1 1.086, C4 1.528, O6 1.421, H10 1.091
O6: C5 1.421, O9 1.457
O9: C2 1.419, O6 1.457
F11: C4 1.386

SMILES: FC1COOC1

Atoms in the order of the SMILES: F11, C4, C5, O6, O9, C2


22
C9H11NS
H -0.533 -0.894 2.620
C 1.261 0.708 -1.477
H 3.820 -1.258 -2.891
C 0.181 1.153 -0.624
H 1.454 2.378 -2.827
H 3.401 1.072 -4.030
C -1.437 1.048 1.192
N -2.034 0.564 2.213
H -1.803 2.007 0.829
H -2.166 -1.900 1.014
C -1.606 -0.725 2.739
C -2.395 -1.845 2.078
S 2.047 -0.815 -1.282
H -1.813 -0.717 3.809
C -0.331 0.484 0.425
H 0.066 -0.486 0.694
C 3.090 -0.520 -2.607
H -0.235 2.122 -0.878
H -2.157 -2.806 2.535
C 2.851 0.697 -3.182
C 1.803 1.399 -2.535
H -3.464 -1.665 2.185

Bonds of each atom but hydrogen, with their lengths:
C2: C4 1.446, S13 1.725, C21 1.375
C4: C2 1.446, C15 1.345, H18 1.085
C7: N8 1.278, H9 1.089, C15 1.459
N8: C7 1.278, C11 1.456
C11: H1 1.093, N8 1.456, C12 1.521, H14 1.090
C12: H10 1.090, C11 1.521, H19 1.090, H22 1.089
S13: C2 1.725, C17 1.712
C15: C4 1.345, C7 1.459, H16 1.082
C17: H3 1.076, S13 1.712, C20 1.367
C20: H6 1.078, C17 1.367, C21 1.418
C21: C2 1.375, H5 1.080, C20 1.418

Double bonds: C4=C15, C7=N8
Aromatic bonds: C2:S13, C2:C21, S13:C17, C17:C20, C20:C21

SMILES: CC/N=C\C=C\c1cccs1

Atoms in the order of the SMILES: C12, C11, N8, C7, C15, C4, C2, C21, C20, C17, S13


23
C9H12OS
H -0.497 1.815 -1.662
C 1.064 2.232 0.542
C -0.550 0.731 -1.550
C 1.716 2.889 1.510
C 0.471 0.086 -2.449
C 0.291 1.036 0.807
C -1.148 -0.892 0.283
C -1.790 -3.028 1.799
H 1.124 2.589 -0.479
H -2.782 -2.612 1.944
H 2.188 -1.082 -2.763
H 0.324 0.251 -3.510
H 0.292 0.691 1.836
H 1.692 -0.846 -0.998
C 1.504 -0.651 -2.046
C -0.417 0.344 -0.107
H -1.545 0.435 -1.888
H 1.681 2.545 2.536
H -1.763 -3.594 0.874
O -2.067 -1.339 -0.367
H -1.524 -3.663 2.640
S -0.564 -1.715 1.747
H 2.298 3.775 1.301

Bonds of each atom but hydrogen, with their lengths:
C2: C4 1.339, C6 1.449, H9 1.083
C3: H1 1.091, C5 1.506, C16 1.500, H17 1.092
C4: C2 1.339, H18 1.083, H23 1.080
C5: C3 1.506, H12 1.084, C15 1.331
C6: C2 1.449, H13 1.085, C16 1.347
C7: C16 1.488, O20 1.211, S22 1.778
C8: H10 1.085, H19 1.085, H21 1.087, S22 1.797
C15: C5 1.331, H11 1.081, H14 1.082
C16: C3 1.500, C6 1.347, C7 1.488
O20: C7 1.211
S22: C7 1.778, C8 1.797

Double bonds: C2=C4, C5=C15, C6=C16, C7=O20

SMILES: C=C/C=C(\CC=C)C(=O)SC

Atoms in the order of the SMILES: C4, C2, C6, C16, C3, C5, C15, C7, O20, S22, C8


23
C7H13NOS
N -1.108 -1.305 -1.554
H 2.089 1.439 0.805
C 1.081 1.123 1.053
H -1.868 -0.638 -1.534
H -0.326 4.330 -0.659
H 0.197 -3.516 0.686
C 0.076 -3.004 -0.259
H 0.757 -2.805 -2.244
O 0.267 3.393 1.027
C 0.215 2.152 1.706
S -0.822 -0.847 1.179
H 1.437 -0.815 0.312
H 0.082 2.617 -0.894
H 0.565 2.355 2.718
C -0.389 3.338 -0.221
H -0.819 1.793 1.767
H 1.644 -4.040 -1.189
H -1.966 -2.453 -0.067
C 0.874 -3.290 -1.286
H -1.441 3.062 -0.097
C 0.727 -0.136 0.772
C -1.011 -1.974 -0.286
H -0.261 -0.781 -1.738

Bonds of each atom but hydrogen, with their lengths:
N1: H4 1.011, C22 1.437, H23 1.013
C3: H2 1.085, C10 1.495, C21 1.338
C7: H6 1.082, C19 1.332, C22 1.498
O9: C10 1.416, C15 1.411
C10: C3 1.495, O9 1.416, H14 1.090, H16 1.096
S11: C21 1.752, C22 1.858
C15: H5 1.086, O9 1.411, H13 1.093, H20 1.095
C19: C7 1.332, H8 1.080, H17 1.079
C21: C3 1.338, S11 1.752, H12 1.085
C22: N1 1.437, C7 1.498, S11 1.858, H18 1.091

Double bonds: C3=C21, C7=C19

SMILES: C=C[C@H](N)S/C=C\COC

Atoms in the order of the SMILES: C19, C7, C22, N1, S11, C21, C3, C10, O9, C15


30
C11H13NO5
C -0.404 -1.617 2.228
C -1.500 -1.011 1.632
H -0.768 3.000 1.085
H 0.418 -1.918 -3.158
C -1.359 0.279 1.148
C -0.302 -1.583 -2.407
C 0.409 0.646 -2.587
H -1.253 -1.367 -2.899
C -0.141 0.954 1.255
H -0.447 -2.366 -1.669
H -0.513 0.957 -3.087
O -1.248 2.658 -1.338
H 0.985 2.736 0.897
H -2.431 -1.549 1.555
O -1.613 -3.549 2.566
H 1.640 -1.482 2.837
C -0.005 2.341 0.677
H -2.196 0.767 0.666
N -0.540 -2.989 2.732
H 1.231 2.603 -2.337
H 1.163 0.384 -3.336
C 0.923 1.767 -1.707
O 0.176 -0.445 -1.720
C -0.214 2.296 -0.825
H 1.883 0.837 1.951
H 1.878 0.444 -0.703
O 0.429 -3.489 3.284
C 0.938 0.318 1.867
O 2.049 1.354 -0.969
C 0.815 -0.974 2.361

Bonds of each atom but hydrogen, with their lengths:
C1: C2 1.387, N19 1.468, C30 1.385
C2: C1 1.387, C5 1.385, H14 1.078
C5: C2 1.385, C9 1.397, H18 1.082
C6: H4 1.093, H8 1.092, H10 1.086, O23 1.413
C7: H11 1.094, H21 1.095, C22 1.515, O23 1.413
C9: C5 1.397, C17 1.509, C28 1.394
O12: C24 1.210
O15: N19 1.222
C17: H3 1.088, C9 1.509, H13 1.088, C24 1.517
N19: C1 1.468, O15 1.222, O27 1.222
C22: C7 1.515, H20 1.091, C24 1.533, O29 1.408
O23: C6 1.413, C7 1.413
C24: O12 1.210, C17 1.517, C22 1.533
O27: N19 1.222
C28: C9 1.394, H25 1.081, C30 1.389
O29: C22 1.408, H26 0.963
C30: C1 1.385, H16 1.079, C28 1.389

Double bonds: O12=C24, O15=N19
Aromatic bonds: C1:C2, C1:C30, C2:C5, C5:C9, C9:C28, C28:C30

SMILES: COC[C@H](O)C(=O)Cc1ccc([N+](=O)[O-])cc1

Atoms in the order of the SMILES: C6, O23, C7, C22, O29, C24, O12, C17, C9, C5, C2, C1, N19, O15, O27, C30, C28


27
C10H15OP
H 0.127 2.180 -0.161
C -2.023 0.022 1.291
H -1.447 0.941 1.342
H -4.111 -0.671 1.271
H 3.950 -0.205 -1.363
H 3.394 0.107 0.297
P 1.870 1.052 -1.412
H 4.139 1.397 -0.658
H -2.525 -0.251 -1.491
C -0.464 -0.305 -1.841
C 0.930 -0.574 -1.367
H 1.724 2.815 0.229
C -0.127 -1.460 0.711
H 1.188 1.280 0.946
H -0.037 -1.959 1.669
C -3.429 0.063 1.686
H -3.871 0.994 2.013
C -1.549 -0.487 -1.086
H -0.571 0.081 -2.848
H 1.455 -1.177 -2.116
C 1.158 1.901 0.050
O -2.436 -0.474 2.565
C -1.506 -1.014 0.319
C 3.484 0.528 -0.704
C 0.954 -1.275 -0.048
H 1.910 -1.639 0.303
H -2.188 -1.868 0.405

Bonds of each atom but hydrogen, with their lengths:
C2: H3 1.086, C16 1.461, O22 1.428, C23 1.512
P7: C11 1.879, C21 1.834, C24 1.839
C10: C11 1.497, C18 1.334, H19 1.084
C11: P7 1.879, C10 1.497, H20 1.096, C25 1.494
C13: H15 1.084, C23 1.501, C25 1.334
C16: C2 1.461, H4 1.084, H17 1.081, O22 1.431
C18: H9 1.083, C10 1.334, C23 1.501
C21: H1 1.089, P7 1.834, H12 1.090, H14 1.091
O22: C2 1.428, C16 1.431
C23: C2 1.512, C13 1.501, C18 1.501, H27 1.096
C24: H5 1.090, H6 1.090, P7 1.839, H8 1.089
C25: C11 1.494, C13 1.334, H26 1.081

Double bonds: C10=C18, C13=C25

SMILES: CP(C)[C@@H]1C=C[C@H]([C@H]2CO2)C=C1

Atoms in the order of the SMILES: C21, P7, C24, C11, C10, C18, C23, C2, C16, O22, C13, C25


22
C9H8F4O
C -0.369 -0.697 2.701
F -1.263 2.259 -2.907
C 1.355 0.318 0.765
C -0.646 1.079 -2.773
C -0.400 -1.194 1.405
H 2.096 1.608 2.339
C 1.407 0.823 2.061
F -0.690 0.459 -3.950
C 0.462 -0.695 0.427
C 0.542 0.303 3.002
O -0.868 -1.044 -1.597
H 0.529 -2.318 -0.971
H -1.178 0.827 -0.739
H 1.202 -0.802 -1.578
C -1.315 0.278 -1.673
H -1.026 -1.073 3.472
F 0.580 0.782 4.255
H -2.375 0.241 -1.912
C 0.405 -1.238 -0.973
H -1.104 -1.973 1.146
F 0.645 1.335 -2.506
H 2.015 0.720 0.009

Bonds of each atom but hydrogen, with their lengths:
C1: C5 1.388, C10 1.386, H16 1.080
F2: C4 1.338
C3: C7 1.392, C9 1.392, H22 1.081
C4: F2 1.338, F8 1.331, C15 1.516, F21 1.343
C5: C1 1.388, C9 1.396, H20 1.081
C7: C3 1.392, H6 1.081, C10 1.380
F8: C4 1.331
C9: C3 1.392, C5 1.396, C19 1.503
C10: C1 1.386, C7 1.380, F17 1.342
O11: C15 1.398, C19 1.431
C15: C4 1.516, O11 1.398, H13 1.092, H18 1.087
F17: C10 1.342
C19: C9 1.503, O11 1.431, H12 1.087, H14 1.091
F21: C4 1.343

Aromatic bonds: C1:C5, C1:C10, C3:C7, C3:C9, C5:C9, C7:C10

SMILES: Fc1ccc(COCC(F)(F)F)cc1

Atoms in the order of the SMILES: F17, C10, C7, C3, C9, C19, O11, C15, C4, F2, F8, F21, C5, C1